Enthalpies of isomers, calculated (gas phase, 298.15 K):

C10H15N3Si (±0.6 kcal/mol)

isomer: ΔH relative to the lowest isomer listed (kcal/mol)
- Cc1ncc2c[nH]c([Si](C)(C)C)c2n1: 0.0
- Cc1nc(C#N)cc(C[Si](C)(C)C)n1: 1.3
- Cc1cc([Si](C)(C)C)c2nn[nH]c2c1: 13.5
- C[Si](C)(C)Cc1cccc2[nH]nnc12: 13.9

C7H10O2S (±0.2 kcal/mol)

- CC#C/C=C\CS(C)(=O)=O: 0.0
- CC#C/C=C/CS(C)(=O)=O: 1.6

C6H8ClNO2 (±0.2 kcal/mol)

- CC(=O)[C@@H]1C(=O)N[C@H]1CCl: 0.0
- CC(=O)[C@@H]1C(=O)N[C@@H]1CCl: 0.8

C15H11F2N (±0.8 kcal/mol)

- N#Cc1ccc([C@@H](c2ccccc2)C(F)F)cc1: 0.0
- N#C[C@@H](Cc1ccc(F)cc1)c1ccc(F)cc1: 5.2

C12H14O2 (±0.2 kcal/mol)

- COC(=O)/C=C/CCc1ccccc1: 0.0
- COC(=O)/C=C\CCc1ccccc1: 1.2

C9H15BClF3N2O4 (±0.3 kcal/mol)

- O=C(CCl)N(B(OCCO)OC(F)F)[C@@H]1CNC[C@H]1F: 0.0
- O=C(CCl)N(B(OCCO)OC(F)F)[C@@H]1CNC[C@@H]1F: 4.4